# Isomers (computed, isolated molecules, 298.15 K)

## C6H7F3O3 (±0.9 kJ/mol)

isomer,relative enthalpy (kJ/mol)
C/C(=C\CC(=O)O)OC(F)(F)F,7.4
C/C(=C/CC(=O)O)OC(F)(F)F,0.0

## C9H15NO2 (±2 kJ/mol)

isomer,relative enthalpy (kJ/mol)
CC(C)(C)N1C[C@@H](C=O)CC1=O,54.6
CC(=O)[C@@H]1CC(=O)N(C(C)C)C1,27.2
CC(C)(C)[C@@H]1CC(=O)N(C=O)C1,0.0

## C4H4N2O (±0.7 kJ/mol)

isomer,relative enthalpy (kJ/mol)
N#C/N=C\C=C/O,30.1
N#C/N=C/C=C/O,23.1
N#C/N=C\C=C\O,22.5
N#C/N=C/C=C\O,0.0

## C13H20S (±3 kJ/mol)

isomer,relative enthalpy (kJ/mol)
C[C@@H](c1ccccc1)[C@@H](S)C(C)(C)C,3.0
CC[C@@](C)(CSC)c1cccc(C)c1,0.0

## C14H22N4O3Si (±1.3 kJ/mol)

isomer,relative enthalpy (kJ/mol)
C[Si](C)(CO)c1ncnc(NC(=O)[C@@H]2C[C@H]3OCCC[C@@H]32)n1,53.0
C[Si](C)(CO)c1ncnc(NC(=O)[C@@H]2C[C@@H]3OCCC[C@H]32)n1,35.0
C[Si](C)(CO)c1ncnc(NC(=O)[C@@H]2C[C@@H]3OCCC[C@@H]32)n1,1.4
C[Si](C)(CO)c1ncnc(NC(=O)[C@@H]2C[C@H]3OCCC[C@H]32)n1,0.0

## C8H14O3 (±2 kJ/mol)

isomer,relative enthalpy (kJ/mol)
CO[C@@](O)(C[C@@H]1CO1)C1CC1,112.2
CC#C[C@@](O)(CCCO)OC,95.4
CO[C@@](O)(CC1CC1)C(C)=O,0.0